## Computed conformers (isolated molecules, atoms numbered as in the SMILES, hydrogens last, ±0.4 kJ/mol)

### CS[C@@H]1CCCC[C@](C)(/C(Cl)=C/c2ncco2)[C@@H]1C(C)C

conformer,shape,relative energy (kJ/mol)
1,C1-S2-C3-C4 -63°; C7-C8-C10-Cl11 150°; C10-C12-C13-N14 2°; C8-C18-C19-C20 -89°,0.0
2,C1-S2-C3-C4 -69°; C7-C8-C10-Cl11 -43°; C10-C12-C13-N14 179°; C8-C18-C19-C20 -92°,3.3
3,C1-S2-C3-C4 -163°; C7-C8-C10-Cl11 175°; C10-C12-C13-N14 0°; C8-C18-C19-C20 129°,10.4
4,C1-S2-C3-C4 -83°; C7-C8-C10-Cl11 -177°; C10-C12-C13-N14 180°; C8-C18-C19-C20 180°,11.6
5,C1-S2-C3-C4 -149°; C7-C8-C10-Cl11 -176°; C10-C12-C13-N14 -1°; C8-C18-C19-C20 -178°,16.4

### CP(C)[C@@H]1CCC[C@@H]2SCC[C@@H](C(C)(C)S(C)(=O)=O)C[C@H]2C1

conformer,shape,relative energy (kJ/mol)
1,C1-P2-C4-C5 -76°; C11-C12-C13-C14 82°; C12-C13-S16-C17 172°,0.0
2,C1-P2-C4-C5 167°; C11-C12-C13-C14 -46°; C12-C13-S16-C17 167°,1.9
3,C1-P2-C4-C5 168°; C11-C12-C13-C14 -40°; C12-C13-S16-C17 71°,2.2
4,C1-P2-C4-C5 -76°; C11-C12-C13-C14 -52°; C12-C13-S16-C17 176°,5.9
5,C1-P2-C4-C5 -75°; C11-C12-C13-C14 177°; C12-C13-S16-C17 51°,7.3

### CP(C)[C@@H]1CCC[C@H]2SCC[C@@H](C(C)(C)S(C)(=O)=O)C[C@@H]2C1

conformer,shape,relative energy (kJ/mol)
1,C1-P2-C4-C5 -61°; C11-C12-C13-C14 88°; C12-C13-S16-C17 69°,0.0
2,C1-P2-C4-C5 42°; C11-C12-C13-C14 177°; C12-C13-S16-C17 168°,0.9
3,C1-P2-C4-C5 -169°; C11-C12-C13-C14 -63°; C12-C13-S16-C17 167°,4.5
4,C1-P2-C4-C5 172°; C11-C12-C13-C14 178°; C12-C13-S16-C17 -81°,4.8
5,C1-P2-C4-C5 -169°; C11-C12-C13-C14 176°; C12-C13-S16-C17 -56°,9.2

### C=CO[C@@H](/C=C/F)c1ccc(C(F)(F)F)cc1

conformer,shape,relative energy (kJ/mol)
1,C1-C2-O3-C4 3°; C2-O3-C4-C5 165°; O3-C4-C5-C6 -120°; O3-C4-C8-C9 150°; C10-C11-C12-F13 -152°,0.0
2,C1-C2-O3-C4 -1°; C2-O3-C4-C5 78°; O3-C4-C5-C6 125°; O3-C4-C8-C9 144°; C10-C11-C12-F13 -149°,4.1
3,C1-C2-O3-C4 0°; C2-O3-C4-C5 80°; O3-C4-C5-C6 -126°; O3-C4-C8-C9 -36°; C10-C11-C12-F13 139°,4.8
4,C1-C2-O3-C4 174°; C2-O3-C4-C5 168°; O3-C4-C5-C6 126°; O3-C4-C8-C9 146°; C10-C11-C12-F13 31°,5.0
5,C1-C2-O3-C4 171°; C2-O3-C4-C5 171°; O3-C4-C5-C6 0°; O3-C4-C8-C9 -43°; C10-C11-C12-F13 -34°,6.0

### C=CO[C@@H](/C=C\F)c1ccc(C(F)(F)F)cc1

conformer,shape,relative energy (kJ/mol)
1,C1-C2-O3-C4 1°; C2-O3-C4-C5 77°; O3-C4-C5-C6 -128°; O3-C4-C8-C9 170°; C10-C11-C12-F13 170°,0.0
2,C1-C2-O3-C4 1°; C2-O3-C4-C5 77°; O3-C4-C5-C6 -129°; O3-C4-C8-C9 168°; C10-C11-C12-F13 -4°,0.2
3,C1-C2-O3-C4 0°; C2-O3-C4-C5 77°; O3-C4-C5-C6 -128°; O3-C4-C8-C9 154°; C10-C11-C12-F13 -153°,0.4
4,C1-C2-O3-C4 170°; C2-O3-C4-C5 167°; O3-C4-C5-C6 -136°; O3-C4-C8-C9 159°; C10-C11-C12-F13 -47°,5.7

### CC(=O)Oc1cnccc1CN

conformer,shape,relative energy (kJ/mol)
1,C1-C2-O4-C5 -180°; C2-O4-C5-C6 109°; C9-C10-C11-N12 -77°; C10-C11-N12-H21 -55°; hydrogen bond N12-H···O3 2.24 Å,0.0
2,C1-C2-O4-C5 179°; C2-O4-C5-C6 -113°; C9-C10-C11-N12 -26°; C10-C11-N12-H21 170°,2.7
3,C1-C2-O4-C5 -171°; C2-O4-C5-C6 -86°; C9-C10-C11-N12 121°; C10-C11-N12-H21 -56°,3.6
4,C1-C2-O4-C5 171°; C2-O4-C5-C6 128°; C9-C10-C11-N12 140°; C10-C11-N12-H21 -63°,3.8
5,C1-C2-O4-C5 177°; C2-O4-C5-C6 -100°; C9-C10-C11-N12 10°; C10-C11-N12-H21 73°,4.5